**Deprotonation enthalpies, calculated (isolated molecules, 298.15 K, ±2 kJ/mol)**

COC(=O)CCCCN

{"ion_formed": "COC(=O)[CH-]CCCN", "atom": "C", "deprotonation_enthalpy_kj_per_mol": 1526}
{"ion_formed": "COC(=O)CCCC[NH-]", "atom": "N", "deprotonation_enthalpy_kj_per_mol": 1637}

COC(=O)CCCCO

{"ion_formed": "COC(=O)[CH-]CCCO", "atom": "C", "deprotonation_enthalpy_kj_per_mol": 1509}
{"ion_formed": "COC(=O)CCCC[O-]", "atom": "O", "deprotonation_enthalpy_kj_per_mol": 1549}

COC(=O)CCCN(C)C

{"ion_formed": "COC(=O)[CH-]CCN(C)C", "atom": "C", "deprotonation_enthalpy_kj_per_mol": 1554}